Electron affinities of radicals, calculated (isolated molecules, 298.15 K, ±1.9 kJ/mol)

| radical | anion | electron affinity (kJ/mol) |
| --- | --- | --- |
| CC=NOC(=O)[CH]Cl | CC=NOC(=O)[CH-]Cl | 200.4 |